## Computed conformers of CSCCCCCCc1ccccc1 (isolated molecules, atoms numbered as in the SMILES, hydrogens last, machine-learned potential, ±0.1 kcal/mol)

conformer  shape                                                                                      ΔE (kcal/mol)
1          C1-S2-C3-C4 169°; S2-C3-C4-C5 -69°; C3-C4-C5-C6 -65°; C4-C5-C6-C7 -177°; C5-C6-C7-C8 -66°  0.00
2          C1-S2-C3-C4 69°; S2-C3-C4-C5 62°; C3-C4-C5-C6 66°; C4-C5-C6-C7 174°; C5-C6-C7-C8 66°       0.01
3          C1-S2-C3-C4 -60°; S2-C3-C4-C5 -54°; C3-C4-C5-C6 -52°; C4-C5-C6-C7 -63°; C5-C6-C7-C8 161°   0.42
4          C1-S2-C3-C4 179°; S2-C3-C4-C5 65°; C3-C4-C5-C6 175°; C4-C5-C6-C7 -179°; C5-C6-C7-C8 178°   1.06
5          C1-S2-C3-C4 -71°; S2-C3-C4-C5 177°; C3-C4-C5-C6 64°; C4-C5-C6-C7 172°; C5-C6-C7-C8 64°     1.13